Computed conformers (isolated molecules, atoms numbered as in the SMILES, hydrogens last, from a machine-learned potential, ±0.4 kJ/mol):

**COc1ncncc1OCBr**

| conformer | shape | relative energy (kJ/mol) |
| --- | --- | --- |
| 1 | C1-O2-C3-N4 -1°; C7-C8-O9-C10 -118°; C8-O9-C10-Br11 70° | 0.00 |
| 2 | C1-O2-C3-N4 0°; C7-C8-O9-C10 -4°; C8-O9-C10-Br11 77° | 2.12 |
| 3 | C1-O2-C3-N4 0°; C7-C8-O9-C10 0°; C8-O9-C10-Br11 -179° | 16.66 |

18
COc1ncncc1OCBr conformer 1, 0.00 kJ/mol
C 2.599 0.458 0.376
O 1.383 -0.299 0.372
C 0.380 0.204 -0.354
N 0.529 1.341 -1.005
C -0.523 1.767 -1.718
N -1.697 1.172 -1.844
C -1.834 0.019 -1.170
C -0.825 -0.515 -0.403
O -0.996 -1.732 0.206
C -0.951 -1.725 1.594
Br -2.511 -0.830 2.376
H 2.432 1.443 0.805
H 2.978 0.571 -0.636
H 3.286 -0.117 0.984
H -0.387 2.699 -2.248
H -2.778 -0.504 -1.246
H -0.998 -2.753 1.924
H -0.088 -1.198 1.985

18
COc1ncncc1OCBr conformer 2, 2.12 kJ/mol
C 1.272 -2.504 -1.148
O 0.210 -1.624 -0.767
C 0.579 -0.482 -0.192
N 1.848 -0.201 0.004
C 2.119 0.975 0.596
N 1.250 1.879 0.995
C -0.050 1.586 0.785
C -0.446 0.405 0.199
O -1.726 0.001 -0.042
C -2.749 0.807 0.413
Br -3.026 2.395 -0.704
H 1.923 -2.022 -1.873
H 1.858 -2.792 -0.280
H 0.780 -3.365 -1.585
H 3.166 1.192 0.756
H -0.765 2.336 1.089
H -3.665 0.237 0.336
H -2.579 1.178 1.420

18
COc1ncncc1OCBr conformer 3, 16.66 kJ/mol
C 2.367 0.462 1.816
O 1.368 0.772 0.839
C 0.525 -0.210 0.537
N 0.616 -1.388 1.111
C -0.286 -2.314 0.737
N -1.252 -2.166 -0.143
C -1.338 -0.953 -0.729
C -0.470 0.072 -0.428
O -0.472 1.322 -0.961
C -1.473 1.559 -1.912
Br -1.263 3.361 -2.536
H 1.904 0.178 2.757
H 2.941 1.375 1.928
H 2.999 -0.352 1.469
H -0.200 -3.278 1.218
H -2.131 -0.829 -1.453
H -1.367 0.906 -2.776
H -2.466 1.483 -1.475

**COc1ncncc1O[Si](C)(C)C**

| conformer | shape | relative energy (kJ/mol) |
| --- | --- | --- |
| 1 | C1-O2-C3-N4 0°; C7-C8-O9-Si10 124°; C8-O9-Si10-C11 -137° | 0.00 |
| 2 | C1-O2-C3-N4 0°; C7-C8-O9-Si10 95°; C8-O9-Si10-C11 28° | 2.04 |
| 3 | C1-O2-C3-N4 -1°; C7-C8-O9-Si10 -34°; C8-O9-Si10-C11 83° | 6.34 |
| 4 | C1-O2-C3-N4 0°; C7-C8-O9-Si10 0°; C8-O9-Si10-C11 180° | 6.41 |